# Conformers (computed, isolated molecules, atoms numbered as in the SMILES, hydrogens last, ±0.004 eV)

## C#Cc1ccc(C=O)nc1

conformer	shape	relative energy (eV)
1	C5-C6-C7-O8 0°	0.000
2	C5-C6-C7-O8 -180°	0.189

## C#Cc1ccc(NC(C)=O)nc1

conformer	shape	relative energy (eV)
1	C5-C6-N7-C8 -1°; C6-N7-C8-C9 -178°	0.000
2	C5-C6-N7-C8 180°; C6-N7-C8-C9 1°	0.167
3	C5-C6-N7-C8 -2°; C6-N7-C8-C9 1°	0.215

## C#Cc1ccc(OC(C)=O)cn1

conformer	shape	relative energy (eV)
1	C5-C6-O7-C8 121°; C6-O7-C8-C9 180°	0.000
2	C5-C6-O7-C8 97°; C6-O7-C8-C9 -2°	0.185